# Conformers of C=C/C(=N\c1ccc(S(N)(=O)=O)c(SCCl)n1)[C@@]12CCCC[C@H]1N2, calculated (gas phase, atoms numbered as in the SMILES, hydrogens last, from a machine-learned potential, ±0.4 kJ/mol)

| conformer | shape | ΔE (kJ/mol) |
| --- | --- | --- |
| 1 | C1-C2-C3-N4 -45°; C3-N4-C5-C6 -83°; C7-C8-S9-N10 110°; C8-S9-N10-H30 -121°; C8-C13-S14-C15 165° | 0.0 |
| 2 | C1-C2-C3-N4 53°; C3-N4-C5-C6 91°; C7-C8-S9-N10 114°; C8-S9-N10-H30 -68°; C8-C13-S14-C15 153°; hydrogen bond N24-H···N4 2.11 Å | 1.0 |
| 3 | C1-C2-C3-N4 55°; C3-N4-C5-C6 97°; C7-C8-S9-N10 110°; C8-S9-N10-H30 -122°; C8-C13-S14-C15 161°; hydrogen bond N24-H···N4 2.11 Å | 7.1 |
| 4 | C1-C2-C3-N4 45°; C3-N4-C5-C6 78°; C7-C8-S9-N10 110°; C8-S9-N10-H30 -125°; C8-C13-S14-C15 158° | 25.9 |
| 5 | C1-C2-C3-N4 -179°; C3-N4-C5-C6 116°; C7-C8-S9-N10 110°; C8-S9-N10-H30 108°; C8-C13-S14-C15 166° | 26.3 |